**Calculated conformers (gas phase, atoms numbered as in the SMILES, hydrogens last, from a machine-learned potential, ±0.4 kJ/mol)**

CCO[C@H]1CC[C@H](CCN)[C@@H](Sc2coc(N)c2)C[C@@H]([N+](=O)[O-])C1:

conformer: shape, relative energy (kJ/mol)
1: C1-C2-O3-C4 176°; C2-O3-C4-C5 70°; C6-C7-C8-C9 62°; C7-C8-C9-N10 56°; C8-C9-N10-H40 51°, 0.0
2: C1-C2-O3-C4 -84°; C2-O3-C4-C5 138°; C6-C7-C8-C9 77°; C7-C8-C9-N10 -178°; C8-C9-N10-H40 -62°, 3.4
3: C1-C2-O3-C4 -169°; C2-O3-C4-C5 169°; C6-C7-C8-C9 71°; C7-C8-C9-N10 178°; C8-C9-N10-H40 179°, 4.1
4: C1-C2-O3-C4 -80°; C2-O3-C4-C5 157°; C6-C7-C8-C9 -58°; C7-C8-C9-N10 -65°; C8-C9-N10-H40 -174°, 7.4
5: C1-C2-O3-C4 -168°; C2-O3-C4-C5 169°; C6-C7-C8-C9 -64°; C7-C8-C9-N10 -178°; C8-C9-N10-H40 64°, 7.7

COC(=O)[C@H]1CC[C@H](CNc2cnc3ncccc3c2)[C@H](O)C1:

1: C1-O2-C3-O4 1°; O2-C3-C5-C6 76°; C7-C8-C9-N10 66°; C8-C9-N10-C11 86°; C9-N10-C11-C12 169°; C3 on C5 equatorial; C9 on C8 equatorial; O22 on C21 axial, 0.0
2: C1-O2-C3-O4 0°; O2-C3-C5-C6 -64°; C7-C8-C9-N10 -171°; C8-C9-N10-C11 -58°; C9-N10-C11-C12 -32°; C3 on C5 equatorial; C9 on C8 equatorial; O22 on C21 axial, 2.9
3: C1-O2-C3-O4 -1°; O2-C3-C5-C6 167°; C7-C8-C9-N10 67°; C8-C9-N10-C11 89°; C9-N10-C11-C12 -16°; C3 on C5 equatorial; C9 on C8 equatorial; O22 on C21 axial, 3.4
4: C1-O2-C3-O4 1°; O2-C3-C5-C6 83°; C7-C8-C9-N10 -61°; C8-C9-N10-C11 -179°; C9-N10-C11-C12 -24°; C3 on C5 equatorial; C9 on C8 equatorial; O22 on C21 axial; hydrogen bond N10-H···O22 2.05 Å, 4.5
5: C1-O2-C3-O4 1°; O2-C3-C5-C6 73°; C7-C8-C9-N10 -70°; C8-C9-N10-C11 109°; C9-N10-C11-C12 -27°; C3 on C5 equatorial; C9 on C8 equatorial; O22 on C21 axial, 5.0

COC(=O)[C@H]1CC[C@H](CNc2cnc3ncccc3c2)[C@@H](O)C1:

1: C1-O2-C3-O4 1°; O2-C3-C5-C6 -52°; C7-C8-C9-N10 174°; C8-C9-N10-C11 -85°; C9-N10-C11-C12 -169°; C3 on C5 equatorial; C9 on C8 equatorial; O22 on C21 equatorial, 0.0
2: C1-O2-C3-O4 0°; O2-C3-C5-C6 -58°; C7-C8-C9-N10 67°; C8-C9-N10-C11 68°; C9-N10-C11-C12 -167°; C3 on C5 equatorial; C9 on C8 equatorial; O22 on C21 equatorial, 0.3
3: C1-O2-C3-O4 0°; O2-C3-C5-C6 166°; C7-C8-C9-N10 64°; C8-C9-N10-C11 180°; C9-N10-C11-C12 -167°; C3 on C5 equatorial; C9 on C8 equatorial; O22 on C21 equatorial, 1.8
4: C1-O2-C3-O4 1°; O2-C3-C5-C6 79°; C7-C8-C9-N10 170°; C8-C9-N10-C11 -176°; C9-N10-C11-C12 -27°; C3 on C5 equatorial; C9 on C8 equatorial; O22 on C21 equatorial, 2.2
5: C1-O2-C3-O4 0°; O2-C3-C5-C6 -55°; C7-C8-C9-N10 164°; C8-C9-N10-C11 175°; C9-N10-C11-C12 21°; C3 on C5 equatorial; C9 on C8 equatorial; O22 on C21 equatorial; hydrogen bond N10-H···O22 2.03 Å, 4.4